# Vibrations of Oc1c[nH]c2cc(Cl)ccc12, C8H6ClNO, computed (gas phase, harmonic)

Vibrational wavenumbers, cm⁻¹: 95, 196, 202, 210, 214, 269, 285, 396, 411, 429, 506, 595, 601, 615, 630, 734, 760, 768, 790, 819, 855, 924, 963, 1083, 1088, 1103, 1144, 1215, 1261, 1267, 1325, 1368, 1375, 1478, 1496, 1523, 1609, 1639, 1668, 3202, 3206, 3219, 3261, 3702, 3856
Zero-point energy: 77.7 kcal/mol
Entropy at 298.15 K (vibrations below 60 cm^-1 counted as 60): 393.1 J/(mol K)
Rotational constants (GHz): 2.664, 0.566, 0.467